# Calculated geometry of C=CO[C@H](/C=C\C#CC)NC(C)=O, C10H13NO2 (isolated molecules, Å, at the energy minimum)

Rotational constants (GHz): 1.038, 0.619, 0.482

26
C=CO[C@H](/C=C\C#CC)NC(C)=O
H 2.14 1.51 2.06
H 0.19 -3.17 0.28
C -3.49 0.49 0.45
C 1.25 0.67 0.22
H 0.58 1.20 -0.46
H 0.07 1.85 3.27
C -0.61 -2.60 -0.20
H -3.23 0.02 -0.50
C 1.19 1.25 1.61
H -4.10 -0.20 1.03
C 2.04 0.47 -2.52
H 3.94 0.83 -1.67
C -0.22 -1.18 -0.52
C 2.88 0.70 -1.51
C -2.27 0.84 1.17
H -4.08 1.38 0.24
C 0.04 1.44 2.27
H 2.45 0.42 -3.51
H 0.98 0.32 -2.40
H 1.22 -1.30 0.92
C -1.23 1.12 1.71
O 2.60 0.82 -0.18
N 0.84 -0.71 0.20
H -1.47 -2.57 0.47
O -0.81 -0.51 -1.34
H -0.91 -3.10 -1.12